**Calculated dissociation curves of [Br-] and N, Br···H (isolated molecules, molecules kept rigid in the shapes that they have in contact, zero with the same shapes far apart, ±0.1 kcal/mol)**

distance (Å): energy (kcal/mol)
2.17: -5.3
2.37: -7.2
2.57: -7.7
2.77: -7.5
2.97: -6.9
3.27: -5.9
3.57: -5.0
4.07: -3.7
4.57: -2.9
5.57: -1.9
6.57: -1.3
8.57: -0.8